## Isomers of C7H11ClS (computed, gas phase, 298.15 K, from a machine-learned potential, ±0.19 kcal/mol)

isomer: enthalpy above the lowest of these (kcal/mol)
CS[C@H]1C=CCC[C@H]1Cl: 1.6
CS[C@H]1C=CCC[C@@H]1Cl: 0.0